**Reaction enthalpies from bond strengths, computed (gas phase, 298.15 K, bond dissociation enthalpies in kJ/mol, machine-learned potential, ±2 kJ/mol)**

N=CCOC(F)(F)F + chloromethane, CCl -> CCOC(F)(F)F + N=CCl
Broken: C-C in N=CCOC(F)(F)F 367.8, C-Cl in chloromethane, CCl 349.7
Formed: C-C in CCOC(F)(F)F 385.0, C-Cl in N=CCl 360.9
ΔH = 717.5 - 745.9 = -28.4 kJ/mol